# Calculated geometry (isolated molecules, Å, at the energy minimum)

17
C5H8O2S2
O -1.4230 0.3906 1.9645
O 2.6024 0.0627 -0.5448
C 2.0125 0.8813 0.1186
H 0.0268 -2.1630 2.1860
H 2.5624 1.6015 0.7459
H 0.3457 -0.3196 -1.5729
C 0.5122 0.9582 0.2017
H 1.2296 -1.7208 0.9389
C -0.2102 0.3713 -0.9517
H 0.2090 1.9845 0.4168
C -1.5032 0.6300 -1.1762
H -1.5389 -0.7770 -3.0202
S 0.0292 0.1488 1.8283
C 0.2175 -1.5552 1.3056
H -0.5241 -1.7580 0.5363
H -2.0533 1.2973 -0.5251
S -2.4947 -0.0325 -2.4517

Structure: C[S@](=O)[C@@H](C=O)/C=C/S

22
C8H6N2O6
C -1.2634 0.7185 -2.9339
O -0.2592 -1.3843 -3.2429
C -0.4237 -0.1691 0.4815
H -0.8753 1.5507 -3.5075
C 1.4887 0.3338 1.8021
C 0.9781 -0.3729 2.8797
H 1.5473 -0.4314 3.7938
O -2.2625 -0.6506 -0.9574
H 1.2531 1.0059 -0.2157
H -2.3444 0.7419 -2.8450
C -0.2608 -0.9881 2.7435
O 3.3858 0.8495 3.0037
O 3.2148 1.6253 0.9872
C 0.8162 0.4519 0.5984
O -1.4524 -0.5338 -4.8514
H -1.9224 -1.3636 1.4227
O -0.6142 0.6882 -1.7090
C -1.2132 -0.1010 -0.7699
C -0.9604 -0.8889 1.5487
H -0.6766 -1.5453 3.5694
N -0.9547 -0.5236 -3.7396
N 2.7992 0.9868 1.9414

Structure: O=C(OC[N+](=O)[O-])c1cccc([N+](=O)[O-])c1

28
C13H13ClO
C 1.1861 1.6556 0.4584
H -0.7416 1.5705 -0.4780
Cl -2.4065 -2.5813 -2.3992
H -0.6741 -2.4436 -0.8238
C -0.5155 -0.6598 -2.0347
H 2.0316 -1.4831 -1.6007
C -2.2364 -1.3930 1.1609
C 0.2359 1.1124 -0.3982
H -3.4926 -0.3671 2.7284
C 2.7347 -0.0569 -0.1635
O -2.9241 -0.0392 -0.4737
C -1.3299 -1.6896 -1.2521
H 0.9409 2.5373 1.0367
C 0.5241 -0.0247 -1.1513
C -2.1318 -1.1006 -0.1597
H -1.7162 -2.1807 1.6763
H -0.0429 -1.1681 -2.8741
C 1.7866 -0.6009 -1.0220
C 2.4490 1.0799 0.5911
H 3.7080 -0.5230 -0.0770
H 3.0100 2.1992 2.3370
H -4.2162 1.1735 0.5916
H 4.0989 2.4045 0.9706
C -3.5421 0.3416 0.6758
C 3.4806 1.6810 1.5034
C -3.1598 -0.4465 1.7091
H 4.1411 0.9150 1.9057
H -1.1979 0.0880 -2.4369

Structure: Cc1ccc(C[C@H](Cl)c2ccco2)cc1

20
C5H11ClO2S
H 0.3941 -1.6137 1.3726
H -0.7233 2.3193 -0.5565
H 1.6394 -0.3658 1.4121
C -1.8967 -1.9187 -0.0535
C 1.0574 -1.0117 0.7613
H -2.3060 -1.1770 0.6283
H 1.6989 1.9252 0.2859
H -2.7104 -2.3877 -0.6011
Cl 2.1753 -2.0933 -0.0811
C 0.2295 -0.1539 -0.1947
O -0.4747 0.6725 0.6888
H -1.3645 -2.6878 0.5019
O 0.9827 0.5647 -1.1182
H -2.0784 1.1772 -0.5320
C -1.3070 1.6505 0.0743
H -1.7575 2.2077 0.8892
C 2.0424 1.3355 -0.5646
S -0.8459 -1.1399 -1.2913
H 2.8737 0.6970 -0.2641
H 2.3712 1.9998 -1.3571

Structure: COC(CCl)(OC)SC

17
C7H6O4
H -1.3007 1.1938 -2.8430
C -2.1235 1.3109 -0.1044
C -0.9265 0.6667 -0.7210
H 1.7293 -2.2209 0.8404
O -0.1908 -0.1677 2.1093
H 1.8754 -0.9473 -1.4105
H 2.6469 -0.7321 1.0558
O -2.2644 1.2264 1.2115
C 1.7740 -1.2864 1.3984
H 1.8680 -1.4973 2.4582
H -1.5249 0.7217 1.6160
O -2.9241 1.8855 -0.7969
O 0.4112 0.0897 -2.4223
C 0.1968 -0.0918 -0.2052
C 0.9562 -0.4024 -1.2948
C 0.5249 -0.4826 1.1689
C -0.7277 0.7338 -2.0603

Structure: CC(=O)c1cocc1C(=O)O

20
C4H10N2O3Si
C -0.0731 -1.2032 0.7816
H 0.2992 2.8029 2.7303
O 0.7669 -1.3184 -0.3444
H -0.1284 -2.1607 1.2980
N -1.3054 0.6611 -2.0944
H 1.4034 -1.9011 -2.6770
H -0.5500 -3.0156 -1.7486
C -0.9502 -0.5072 -2.6611
C 0.9912 2.0301 2.4079
H -1.0765 -0.8853 0.4951
O -0.4467 1.5181 0.5750
H -1.9123 1.2741 -2.6138
H 1.4036 1.5217 3.2759
H -0.9637 0.9486 -1.1865
H 1.1600 -0.5134 2.3396
O -1.3398 -0.8762 -3.7677
Si 0.2120 -1.7565 -1.8359
C 0.2672 1.1005 1.4730
H 1.7981 2.5106 1.8578
N 0.4446 -0.2302 1.6952

Structure: CC(=O)NCO[SiH2]C(N)=O